Calculated geometry and vibrations (gas phase, Å, at the energy minimum)

CSCSc1coc(C=O)n1, C6H7NO2S2

18
CSCSc1coc(C=O)n1 C6H7NO2S2
S -1.42 -1.27 0.13
O 0.01 4.40 -1.82
H 1.22 -3.47 1.76
H 0.99 -2.97 0.06
C -0.38 0.30 -1.93
C 1.54 -2.78 0.98
H -0.13 -0.40 -2.70
H -0.73 4.08 0.04
C -0.52 2.23 -1.04
S 1.30 -1.08 1.51
H 2.60 -2.91 0.80
N -0.98 1.44 -0.12
C -0.40 3.69 -0.93
H -0.75 -0.11 2.12
C -0.89 0.18 -0.68
C -0.48 -1.07 1.67
O -0.15 1.61 -2.18
H -0.82 -1.87 2.32

Harmonic vibrations (cm^-1): 27, 36, 66, 101, 127, 166, 181, 217, 263, 308, 321, 382, 430, 583, 649, 669, 703, 723, 769, 780, 801, 835, 971, 978, 980, 995, 1004, 1145, 1177, 1192, 1233, 1260, 1355, 1377, 1384, 1430, 1474, 1493, 1553, 1575, 1763, 3006, 3044, 3066, 3132, 3139, 3150, 3302
Zero-point energy: 331 kJ/mol
Entropy at 298.15 K (vibrations below 60 cm^-1 counted as 60): 456.3 J/(mol K)
Rotational constants (GHz): 1.686, 0.435, 0.406

CSC[Si](C)(C)[C@]1(Oc2nnno2)C[C@H](O)OCC[C@H]1CN, C12H24N4O4SSi

46
CSC[Si](C)(C)[C@]1(Oc2nnno2)C[C@H](O)OCC[C@H]1CN C12H24N4O4SSi
H 2.23 -1.96 0.99
H 2.62 -0.24 0.97
C -1.23 0.79 -0.89
C -0.81 -2.12 1.84
H 3.77 0.86 2.85
C -1.27 1.37 -2.31
H -0.44 -3.07 1.45
H 2.11 1.30 3.31
H -2.24 1.85 -2.43
H -0.90 1.59 -0.23
C 1.64 1.20 -1.67
H -4.41 1.38 -0.08
H 3.23 0.67 4.53
C -0.37 0.85 2.17
N -0.27 -4.80 -1.73
H -2.58 -0.23 0.46
H -1.19 0.59 -3.06
H -0.43 2.97 -3.48
Si 0.15 -0.66 1.19
C -0.23 -0.35 -0.70
C 1.98 -0.99 1.44
C 1.03 -0.19 -1.57
O 1.11 2.01 -2.69
C -2.64 0.40 -0.43
H 2.69 1.08 -1.98
H 0.13 1.76 1.83
S 2.42 -1.10 3.20
O 1.58 1.82 -0.40
N -3.44 1.61 -0.24
H -0.11 0.68 3.22
N 0.77 -3.06 -0.92
C -0.41 -2.68 -1.32
H -1.88 -2.05 1.62
H 0.79 -0.49 -2.59
O -1.14 -3.66 -1.84
H -3.12 2.12 0.58
H 1.80 -0.87 -1.22
H -0.29 3.19 -1.73
H -0.70 -2.14 2.93
H -1.45 1.01 2.12
C 2.93 0.60 3.49
H 2.09 2.63 -0.45
C -0.23 2.45 -2.54
O -0.98 -1.52 -1.27
H -3.12 -0.20 -1.21
N 0.79 -4.40 -1.21

Harmonic vibrations (cm^-1): 34, 42, 57, 71, 75, 86, 90, 100, 114, 122, 131, 145, 158, 175, 184, 186, 190, 214, 225, 238, 249, 257, 262, 269, 277, 299, 313, 324, 347, 367, 375, 400, 445, 463, 521, 560, 582, 610, 635, 654, 674, 697, 702, 720, 739, 764, 768, 776, 778, 785, 797, 820, 828, 834, 867, 878, 884, 938, 959, 966, 979, 981, 1002, 1007, 1026, 1046, 1057, 1088, 1100, 1117, 1130, 1142, 1146, 1161, 1166, 1184, 1215, 1229, 1243, 1276, 1290, 1313, 1315, 1326, 1347, 1356, 1371, 1390, 1403, 1410, 1414, 1425, 1427, 1428, 1440, 1453, 1459, 1468, 1470, 1475, 1477, 1483, 1495, 1502, 1510, 1520, 1622, 1660, 3010, 3021, 3030, 3035, 3041, 3042, 3053, 3054, 3059, 3063, 3091, 3093, 3108, 3111, 3114, 3116, 3125, 3128, 3131, 3131, 3144, 3502, 3592, 3820
Zero-point energy: 988 kJ/mol
Entropy at 298.15 K (vibrations below 60 cm^-1 counted as 60): 698.1 J/(mol K)
Rotational constants (GHz): 0.249, 0.232, 0.169